Calculated geometry (gas phase, Å, at the energy minimum)

CC(=O)O[C@H](C)C[S@](C)=O, C6H12O3S:

Rotational constants (GHz): 2.019, 0.697, 0.569

22
CC(=O)O[C@H](C)C[S@](C)=O
S 0.5352 -0.4731 2.5632
O -0.7821 1.7138 -0.6020
C -1.8281 0.9612 -2.6356
O -0.3677 -0.3610 -1.3610
H -2.6293 0.2274 -2.5715
H -1.2302 -0.2374 1.0156
C 1.3993 -1.7436 -0.6016
H 0.9316 1.6591 1.5259
H -0.6021 -1.8969 1.0626
H 2.0716 -1.9476 0.2288
H 1.9816 -1.5126 -1.4911
H 1.1093 0.3255 -0.1023
O 1.9586 -0.8629 2.3922
C -0.9503 0.8478 -1.4258
H 0.7924 -2.6266 -0.8000
C 0.4690 1.3168 2.4473
H 1.0151 1.6891 3.3103
C 0.5162 -0.5772 -0.2344
H -2.2429 1.9612 -2.6868
H -0.5700 1.6380 2.4893
H -1.2522 0.7427 -3.5319
C -0.3251 -0.8439 1.0090

CC(=O)O[C@H](C)C[N+](=O)[O-], C5H9NO4:

Rotational constants (GHz): 2.037, 0.997, 0.838

19
CC(=O)O[C@H](C)C[N+](=O)[O-]
C 0.3606 2.0194 0.7392
H 0.9248 2.3365 1.6143
N 2.0791 -0.2834 -0.2711
H -2.6441 -2.1155 -1.5621
C 1.2524 -0.3586 0.9648
C 0.0320 0.5486 0.8394
H -1.2264 -1.3987 -2.3662
H 1.8810 -0.0294 1.7860
H -2.6005 -0.3770 -1.9651
O -1.4543 -1.6501 0.6692
H -0.5606 2.5944 0.6881
H 0.9551 2.2273 -0.1474
H -0.5874 0.3416 1.7123
C -2.0178 -1.2343 -1.6370
O 1.8176 -1.0757 -1.1635
O 2.9387 0.5845 -0.3257
H 0.9496 -1.3932 1.0747
C -1.3910 -0.9518 -0.3092
O -0.7088 0.2154 -0.3410

CC(=O)O[C@H](C)Oc1ccccc1, C10H12O3:

Rotational constants (GHz): 1.333, 0.532, 0.431

25
CC(=O)O[C@H](C)Oc1ccccc1
C -0.1344 -3.2795 -0.8558
H 1.2036 1.5073 -2.8651
H -1.9077 2.5689 0.8126
H -0.6902 -1.0724 3.2389
C -0.3731 2.8040 -2.2114
C -0.3344 1.2998 0.1319
C -1.2344 2.3544 -0.0045
C 0.3421 -0.8878 2.9506
O -0.1857 -1.5382 0.7059
H -0.7745 -3.8749 -0.2090
O 1.8451 -2.1871 -0.0298
H 1.2512 0.1743 -0.8183
H -1.9510 3.9190 -1.2688
O -0.3929 0.6407 1.3344
C 0.6457 -2.2996 -0.0342
C 0.5455 0.9874 -0.8993
C 0.5173 1.7505 -2.0664
H 0.7501 -0.0889 3.5648
C -1.2504 3.1019 -1.1711
H 0.9287 -1.7909 3.1033
H -0.7764 -2.7343 -1.5451
H -0.3867 3.3859 -3.1211
H 0.5490 -3.9172 -1.4043
H 1.4166 -0.3297 1.1601
C 0.3971 -0.4935 1.5020

CC(=O)O[C@H](C)c1ccc([N+](=O)[O-])cc1, C10H11NO4:

Rotational constants (GHz): 1.244, 0.297, 0.285

26
CC(=O)O[C@H](C)c1ccc([N+](=O)[O-])cc1
H 1.6965 0.3666 -0.9217
H 2.4456 1.0920 1.2307
O 0.0850 2.0531 0.6263
H -0.7576 4.3658 -0.0450
H -1.3413 -1.3013 1.5873
C 1.6803 0.9728 1.9954
H -2.3696 3.8283 -0.5931
H -1.4673 -3.2979 0.0968
H 1.9091 0.0809 2.5761
C 0.9369 -1.5364 -1.5304
C 1.0111 -0.4366 -0.6894
H -0.9038 3.3678 -1.4849
C -0.7778 -2.4930 -0.1008
C -0.6924 -1.3809 0.7265
N -0.0341 -3.7226 -2.0934
H -0.4588 0.7576 2.1327
H 1.5524 -1.6228 -2.4115
C 0.2043 -0.3541 0.4463
C -1.2068 2.3131 0.3272
O 0.7049 -3.7509 -3.0665
C 0.3110 0.8350 1.3668
O -2.1212 1.6164 0.6825
H 1.7054 1.8395 2.6524
C 0.0440 -2.5493 -1.2139
O -0.8310 -4.6003 -1.7977
C -1.3246 3.5571 -0.4987

CC(=O)O[C@H](C)c1ccco1, C8H10O3:

Rotational constants (GHz): 1.830, 0.789, 0.669

21
CC(=O)O[C@H](C)c1ccco1
H -3.7709 0.7473 1.3747
H -0.6669 -0.9388 -1.4028
C 2.1352 1.9896 -0.8951
C 2.7102 1.2206 0.0607
C 0.5588 -2.3075 -0.2628
O -0.9831 -0.7434 0.6253
H 1.2456 -2.5314 -1.0768
H 3.6009 1.3219 0.6522
O -2.2109 0.6319 -0.6690
H -0.2100 -3.0756 -0.2259
C 0.9054 0.1571 -0.5617
C -1.9998 0.1099 0.3959
C -2.8062 0.3297 1.6406
C 0.9519 1.2942 -1.3007
H -2.9229 -0.5980 2.1933
C -0.0772 -0.9547 -0.4892
H 2.5040 2.9302 -1.2629
H 1.1141 -2.3149 0.6717
H 0.2166 1.5986 -2.0239
H -2.2732 1.0356 2.2763
O 1.9784 0.0977 0.2800

CC(=O)O[C@H](C)c1ccncc1, C9H11NO2:

Rotational constants (GHz): 1.573, 0.628, 0.574

23
CC(=O)O[C@H](C)c1ccncc1
C -0.0456 -2.0473 -0.7608
C 0.9296 -2.9643 -1.4343
H -1.5613 0.8387 -2.6464
H 1.7262 0.8882 -0.3172
H 2.6899 1.8110 1.7696
H -2.0247 0.5908 1.7378
H -1.7288 2.0278 -1.3423
C 1.1037 1.0226 0.5567
H 0.7653 -3.9797 -1.0927
C -0.2434 0.6753 0.5334
H 0.8286 -2.8989 -2.5143
N 0.9432 1.7307 2.8490
H -1.8364 -0.3195 -0.4656
O -0.0452 -0.8303 -1.3482
C -1.0924 1.2462 -1.7532
H -0.9029 1.5483 3.7305
C -0.3477 1.3940 2.8144
C 1.6434 1.5376 1.7277
O -0.7355 -2.3271 0.1836
H 1.9399 -2.6522 -1.1736
H -0.1357 1.6884 -2.0261
C -0.9794 0.8647 1.6949
C -0.8907 0.1552 -0.7229